Calculated bond dissociation enthalpies (isolated molecules, 298.15 K, ±2 kJ/mol):

Fc1ccc2nc(Br)[nH]c2c1:

bond: radicals formed, bond dissociation enthalpy (kJ/mol)
- C-Br: Fc1ccc2n[c][nH]c2c1 + [Br], 349
- N-H: Fc1ccc2c(c1)[N]C(Br)=N2 + [H], 405
- C-H: Fc1c[c]c2nc(Br)[nH]c2c1 + [H], 482
- C-H: Fc1[c]cc2nc(Br)[nH]c2c1 + [H], 484
- C-H: Fc1[c]c2[nH]c(Br)nc2cc1 + [H], 487
- C-F: [F] + Brc1nc2cc[c]cc2[nH]1, 528

Fc1ccc2nc(C(F)(F)F)[nH]c2c1:

- N-H: Fc1ccc2c(c1)[N]C(C(F)(F)F)=N2 + [H], 415
- C-C: Fc1ccc2n[c][nH]c2c1 + F[C](F)F, 462
- C-H: Fc1c[c]c2nc(C(F)(F)F)[nH]c2c1 + [H], 483
- C-H: Fc1[c]cc2nc(C(F)(F)F)[nH]c2c1 + [H], 484
- C-H: Fc1[c]c2[nH]c(C(F)(F)F)nc2cc1 + [H], 488
- C-F: [F] + FC(F)(F)c1nc2cc[c]cc2[nH]1, 528
- C-F: F[C](F)c1nc2ccc(F)cc2[nH]1 + [F], 531

Fc1nc2ccc(C(F)(F)F)cc2[nH]1:

- N-H: FC1=Nc2ccc(C(F)(F)F)cc2[N]1 + [H], 409
- C-C: Fc1nc2cc[c]cc2[nH]1 + F[C](F)F, 465
- C-H: Fc1nc2c[c]c(C(F)(F)F)cc2[nH]1 + [H], 479
- C-H: Fc1nc2ccc(C(F)(F)F)[c]c2[nH]1 + [H], 483
- C-H: Fc1nc2[c]cc(C(F)(F)F)cc2[nH]1 + [H], 483
- C-F: F[C](F)c1ccc2nc(F)[nH]c2c1 + [F], 501
- C-F: [F] + FC(F)(F)c1ccc2n[c][nH]c2c1, 543